Molecules relaxed and distorted: calculated positions (Å); atoms in the order of the SMILES, hydrogens last

C[Si](C)(C)[C@H]1COC(=O)[C@H]1F

85.7 kJ/mol higher:
{"atoms": ["C", "Si", "C", "C", "C", "C", "O", "C", "O", "C", "F", "H", "H", "H", "H", "H", "H", "H", "H", "H", "H", "H", "H", "H"],
 "positions": [[-1.044, 2.167, -0.282], [-0.468, 0.685, 0.572], [0.34, 1.151, 2.26], [-1.88, -0.459, 0.993], [0.886, -0.24, -0.419], [1.162, -1.653, -0.008], [1.7, -2.298, -1.131], [1.377, -1.648, -2.268], [1.755, -1.976, -3.36], [0.583, -0.378, -1.889], [-0.799, -0.827, -2.048], [-1.726, 2.75, 0.247], [-0.156, 2.814, -0.565], [-1.476, 1.935, -1.2], [-0.33, 1.618, 2.884], [0.797, 0.245, 2.751], [1.248, 1.81, 2.091], [-2.646, 0.084, 1.543], [-1.565, -1.329, 1.575], [-2.408, -0.822, 0.024], [1.747, 0.326, -0.344], [0.347, -2.285, 0.298], [1.921, -1.732, 0.803], [0.708, 0.387, -2.509]]}

Relaxed:
{"atoms": ["C", "Si", "C", "C", "C", "C", "O", "C", "O", "C", "F", "H", "H", "H", "H", "H", "H", "H", "H", "H", "H", "H", "H", "H"],
 "positions": [[-1.008, 2.149, -0.306], [-0.465, 0.635, 0.635], [0.362, 1.116, 2.239], [-1.911, -0.488, 0.98], [0.844, -0.252, -0.413], [1.22, -1.675, 0.006], [1.775, -2.301, -1.168], [1.397, -1.637, -2.281], [1.712, -1.963, -3.385], [0.523, -0.446, -1.875], [-0.803, -0.841, -2.049], [-1.734, 2.722, 0.272], [-0.166, 2.808, -0.523], [-1.477, 1.873, -1.25], [-0.342, 1.624, 2.9], [0.738, 0.241, 2.771], [1.201, 1.791, 2.068], [-2.657, 0.039, 1.577], [-1.611, -1.373, 1.544], [-2.382, -0.818, 0.056], [1.753, 0.359, -0.379], [0.355, -2.262, 0.314], [1.978, -1.711, 0.782], [0.699, 0.415, -2.514]]}

CC[C@H](N)COC(F)(F)F

1127.2 kJ/mol higher:
{"atoms": ["C", "C", "C", "N", "C", "O", "C", "F", "F", "F", "H", "H", "H", "H", "H", "H", "H", "H", "H", "H"],
 "positions": [[-0.957, 1.687, -1.62], [-1.353, 1.063, -0.715], [0.28, 0.242, -0.282], [0.63, -0.337, -1.382], [-0.242, -0.548, 0.91], [1.208, -1.091, 0.998], [1.417, -2.046, 2.132], [2.551, -2.484, 2.318], [0.488, -3.114, 1.829], [0.881, -1.407, 3.327], [-0.26, 2.624, -1.578], [-1.972, 2.529, -1.993], [-0.58, 1.56, -2.754], [-1.528, 1.662, 0.301], [-1.905, 0.45, -0.842], [0.787, 1.268, -0.139], [1.399, -0.909, -1.147], [0.9, 0.164, -2.104], [-0.68, -1.305, 0.64], [-0.415, -0.036, 1.749]]}

Relaxed:
{"atoms": ["C", "C", "C", "N", "C", "O", "C", "F", "F", "F", "H", "H", "H", "H", "H", "H", "H", "H", "H", "H"],
 "positions": [[-1.065, 2.043, -1.764], [-1.187, 1.036, -0.629], [0.133, 0.357, -0.295], [0.61, -0.419, -1.434], [-0.068, -0.582, 0.868], [1.227, -1.126, 1.2], [1.235, -2.009, 2.202], [2.48, -2.401, 2.402], [0.491, -3.089, 1.947], [0.771, -1.489, 3.346], [-0.31, 2.797, -1.535], [-2.01, 2.556, -1.931], [-0.791, 1.557, -2.7], [-1.555, 1.542, 0.266], [-1.915, 0.265, -0.894], [0.85, 1.127, 0.024], [1.462, -0.904, -1.182], [0.839, 0.191, -2.207], [-0.734, -1.397, 0.583], [-0.462, -0.052, 1.733]]}

COC(=O)C[C@](N)(O)OC

Relaxed:
{"atoms": ["C", "O", "C", "O", "C", "C", "N", "O", "O", "C", "H", "H", "H", "H", "H", "H", "H", "H", "H", "H", "H"],
 "positions": [[1.173, -2.777, 1.951], [1.109, -2.004, 0.744], [0.071, -1.172, 0.674], [-0.773, -1.091, 1.538], [0.06, -0.363, -0.591], [-0.141, 1.125, -0.267], [0.95, 1.554, 0.565], [-1.346, 1.35, 0.393], [-0.137, 1.893, -1.443], [-1.26, 1.736, -2.295], [1.24, -2.118, 2.811], [2.064, -3.385, 1.858], [0.287, -3.401, 2.045], [-0.766, -0.716, -1.207], [0.992, -0.497, -1.134], [1.798, 1.606, 0.013], [0.739, 2.488, 0.894], [-1.444, 0.641, 1.046], [-1.119, 2.443, -3.106], [-2.186, 1.957, -1.769], [-1.313, 0.729, -2.715]]}

76.9 kJ/mol higher:
{"atoms": ["C", "O", "C", "O", "C", "C", "N", "O", "O", "C", "H", "H", "H", "H", "H", "H", "H", "H", "H", "H", "H"],
 "positions": [[1.141, -2.83, 2.003], [1.108, -2.009, 0.72], [0.025, -1.251, 0.671], [-0.778, -1.161, 1.54], [0.106, -0.34, -0.62], [-0.163, 1.141, -0.279], [0.942, 1.499, 0.602], [-1.352, 1.363, 0.381], [-0.131, 1.874, -1.444], [-1.338, 1.716, -2.291], [1.205, -2.095, 2.746], [2.057, -3.382, 1.851], [0.284, -3.447, 1.986], [-0.818, -0.732, -1.229], [1.006, -0.516, -1.136], [1.834, 1.565, 0.053], [0.737, 2.522, 0.863], [-1.409, 0.602, 1.016], [-1.1, 2.408, -3.119], [-2.238, 1.997, -1.768], [-1.363, 0.749, -2.736]]}

C[S@@](=O)/C=C/C=C\[S@](C)=O

43.3 kJ/mol higher:
{"atoms": ["C", "S", "O", "C", "C", "C", "C", "S", "C", "O", "H", "H", "H", "H", "H", "H", "H", "H", "H", "H"],
 "positions": [[-3.035, -2.051, 1.597], [-1.339, -2.51, 1.16], [-1.263, -2.704, -0.26], [-0.723, -0.859, 1.461], [-0.154, -0.14, 0.502], [0.412, 1.136, 0.646], [1.029, 1.879, -0.334], [1.036, 1.366, -2.041], [2.867, 1.082, -2.037], [0.893, 2.626, -2.846], [-3.106, -1.703, 2.61], [-3.598, -3.035, 1.494], [-3.413, -1.33, 0.912], [-0.713, -0.5, 2.477], [-0.172, -0.618, -0.548], [0.418, 1.576, 1.616], [1.408, 2.835, -0.181], [3.029, 0.201, -1.396], [3.091, 0.811, -3.082], [3.34, 1.992, -1.734]]}

Relaxed:
{"atoms": ["C", "S", "O", "C", "C", "C", "C", "S", "C", "O", "H", "H", "H", "H", "H", "H", "H", "H", "H", "H"],
 "positions": [[-3.044, -2.093, 1.585], [-1.332, -2.48, 1.185], [-1.272, -2.721, -0.272], [-0.704, -0.847, 1.476], [-0.166, -0.161, 0.462], [0.424, 1.154, 0.635], [1.001, 1.874, -0.336], [1.072, 1.383, -2.043], [2.84, 1.056, -2.057], [0.868, 2.622, -2.827], [-3.105, -1.735, 2.612], [-3.607, -3.016, 1.474], [-3.395, -1.341, 0.881], [-0.718, -0.498, 2.502], [-0.185, -0.616, -0.523], [0.398, 1.573, 1.634], [1.409, 2.865, -0.165], [3.057, 0.219, -1.396], [3.1, 0.808, -3.083], [3.364, 1.957, -1.743]]}

C/N=C(/CC1CCC1)C(C)(C)C

Relaxed:
{"atoms": ["C", "N", "C", "C", "C", "C", "C", "C", "C", "C", "C", "C", "H", "H", "H", "H", "H", "H", "H", "H", "H", "H", "H", "H", "H", "H", "H", "H", "H", "H", "H", "H", "H"],
 "positions": [[-0.357, -0.793, -2.655], [0.204, -0.113, -1.503], [-0.421, 0.085, -0.411], [0.386, 0.743, 0.692], [1.844, 0.961, 0.368], [2.751, 1.493, 1.503], [3.869, 0.562, 0.984], [2.78, -0.26, 0.26], [-1.864, -0.325, -0.051], [-2.378, 0.446, 1.173], [-1.859, -1.817, 0.302], [-2.863, -0.044, -1.182], [-0.988, -1.647, -2.41], [0.47, -1.148, -3.265], [-0.939, -0.099, -3.262], [-0.081, 1.693, 0.968], [0.318, 0.114, 1.588], [1.946, 1.577, -0.525], [2.386, 1.162, 2.477], [2.948, 2.563, 1.545], [4.512, 1.077, 0.272], [4.49, 0.056, 1.719], [2.991, -0.643, -0.734], [2.419, -1.078, 0.888], [-3.389, 0.107, 1.399], [-1.769, 0.282, 2.059], [-2.422, 1.518, 0.978], [-1.204, -2.01, 1.152], [-2.866, -2.139, 0.572], [-1.517, -2.43, -0.531], [-2.778, -0.736, -2.013], [-2.741, 0.969, -1.567], [-3.877, -0.131, -0.788]]}

36.7 kJ/mol higher:
{"atoms": ["C", "N", "C", "C", "C", "C", "C", "C", "C", "C", "C", "C", "H", "H", "H", "H", "H", "H", "H", "H", "H", "H", "H", "H", "H", "H", "H", "H", "H", "H", "H", "H", "H"],
 "positions": [[-0.374, -0.808, -2.663], [0.217, -0.077, -1.495], [-0.449, 0.084, -0.412], [0.39, 0.744, 0.687], [1.822, 0.97, 0.384], [2.76, 1.517, 1.491], [3.875, 0.547, 0.99], [2.781, -0.247, 0.282], [-1.906, -0.313, -0.056], [-2.363, 0.415, 1.173], [-1.897, -1.823, 0.315], [-2.892, -0.039, -1.169], [-1.01, -1.653, -2.407], [0.438, -1.136, -3.245], [-0.942, -0.075, -3.237], [-0.127, 1.692, 0.996], [0.339, 0.114, 1.592], [1.941, 1.554, -0.518], [2.424, 1.166, 2.479], [2.964, 2.601, 1.542], [4.513, 1.043, 0.252], [4.475, 0.08, 1.731], [3.037, -0.606, -0.719], [2.418, -1.078, 0.844], [-3.398, 0.104, 1.378], [-1.763, 0.283, 2.078], [-2.425, 1.52, 0.964], [-1.189, -2.011, 1.115], [-2.84, -2.141, 0.596], [-1.481, -2.429, -0.53], [-2.83, -0.728, -1.997], [-2.72, 0.962, -1.563], [-3.875, -0.122, -0.77]]}

CC(=O)O[C@H]1CC[C@@H]1C1CC1

Relaxed:
{"atoms": ["C", "C", "O", "O", "C", "C", "C", "C", "C", "C", "C", "H", "H", "H", "H", "H", "H", "H", "H", "H", "H", "H", "H", "H", "H"],
 "positions": [[-3.601, -0.698, 1.104], [-2.354, -1.27, 0.498], [-2.17, -2.432, 0.242], [-1.443, -0.307, 0.269], [-0.218, -0.76, -0.309], [-0.19, -1.081, -1.807], [1.193, -0.387, -1.85], [0.814, 0.347, -0.537], [1.853, 0.609, 0.502], [2.588, 1.92, 0.491], [1.584, 1.63, 1.572], [-4.01, 0.071, 0.452], [-4.327, -1.49, 1.25], [-3.361, -0.23, 2.057], [0.179, -1.582, 0.287], [-0.268, -2.124, -2.099], [-0.941, -0.491, -2.33], [1.429, 0.224, -2.716], [2.002, -1.096, -1.68], [0.279, 1.269, -0.781], [2.428, -0.257, 0.801], [2.314, 2.635, -0.272], [3.633, 1.921, 0.76], [1.953, 1.436, 2.566], [0.636, 2.148, 1.53]]}

1095.6 kJ/mol higher:
{"atoms": ["C", "C", "O", "O", "C", "C", "C", "C", "C", "C", "C", "H", "H", "H", "H", "H", "H", "H", "H", "H", "H", "H", "H", "H", "H"],
 "positions": [[-3.577, -0.56, 1.189], [-2.385, -1.175, 0.723], [-1.907, -2.366, 0.42], [-1.429, -0.346, 0.367], [-0.303, -0.7, -0.449], [-0.169, -1.145, -1.698], [1.253, -0.448, -1.846], [0.634, 0.338, -0.585], [1.748, 0.535, 0.517], [2.537, 1.966, 0.478], [1.57, 1.509, 1.644], [-3.902, -0.006, 0.684], [-4.364, -1.877, 1.333], [-3.17, -0.098, 2.087], [0.04, -1.58, 0.187], [-0.291, -2.203, -2.099], [-0.971, -0.491, -2.34], [1.466, 0.152, -2.419], [1.987, -1.089, -1.537], [0.29, 1.467, -0.782], [2.382, -0.259, 0.803], [2.222, 2.433, -0.194], [3.568, 1.791, 0.721], [2.062, 1.457, 2.586], [0.631, 2.368, 1.571]]}

N#CCCCCN

Relaxed:
{"atoms": ["N", "C", "C", "C", "C", "C", "N", "H", "H", "H", "H", "H", "H", "H", "H", "H", "H"],
 "positions": [[-2.95, -1.478, 0.102], [-1.82, -1.517, 0.341], [-0.388, -1.518, 0.646], [0.078, -0.178, 1.219], [-0.255, 1.013, 0.327], [0.231, 0.869, -1.108], [1.653, 0.524, -1.141], [0.159, -1.741, -0.27], [-0.189, -2.325, 1.35], [1.155, -0.249, 1.356], [-0.372, -0.029, 2.2], [-1.334, 1.175, 0.31], [0.188, 1.91, 0.768], [-0.317, 0.065, -1.602], [-0.008, 1.788, -1.652], [1.964, 0.409, -2.096], [2.201, 1.28, -0.752]]}

436.0 kJ/mol higher:
{"atoms": ["N", "C", "C", "C", "C", "C", "N", "H", "H", "H", "H", "H", "H", "H", "H", "H", "H"],
 "positions": [[-2.837, -1.493, 0.058], [-1.866, -1.643, 0.242], [-0.486, -1.545, 0.65], [0.013, -0.171, 1.225], [-0.337, 1.016, 0.364], [0.192, 0.971, -1.192], [1.554, 0.549, -1.19], [0.081, -1.761, -0.182], [-0.12, -2.185, 1.267], [1.231, -0.317, 1.341], [-0.485, -0.046, 2.159], [-1.304, 1.178, 0.199], [0.275, 1.974, 0.799], [-0.242, 0.029, -1.59], [0.025, 1.776, -1.689], [1.948, 0.28, -2.056], [2.003, 1.261, -0.755]]}